Electron affinities of radicals (computed, isolated molecules, 298.15 K, ±0.5 kcal/mol)

radical: anion; electron affinity (kcal/mol)
[O]C(=O)CC(=O)NCS: O=C([O-])CC(=O)NCS; 98.3
O=C(O)[CH]C(=O)NCS: O=C(O)[CH-]C(=O)NCS; 71.7
O=C(O)CC(=O)[N]CS: O=C(O)CC(=O)[N-]CS; 89.8
O=C(O)CC(=O)NC[S]: O=C(O)CC(=O)NC[S-]; 69.6
CC(=O)OC1C=C1[S]: CC(=O)OC1C=C1[S-]; 64.7
COC(C)([O])CO: COC(C)([O-])CO; 66.0
COC(C)(O)C[O]: COC(C)(O)C[O-]; 61.6